A distorted molecule, calculated positions (bohr) and forces (hartree/bohr, ±0.00018). Atoms in the order of the SMILES, hydrogens last

# C#CCc1nccc(NC(C)=O)n1

Energy above the relaxed shape: 0.0157 hartree

22
positions, forces
C -0.667 -8.429 -0.920 0.0002 -0.0004 -0.0004
C -1.545 -6.871 0.487 -0.0004 0.0009 0.0007
C -2.568 -4.951 2.194 0.0002 -0.0006 0.0002
C -0.893 -2.647 2.257 -0.0004 -0.0002 -0.0004
N 0.766 -2.488 4.141 -0.0003 -0.0001 -0.0002
C 2.259 -0.450 4.100 0.0004 -0.0005 0.0007
C 2.140 1.401 2.261 -0.0003 0.0006 -0.0006
C 0.311 1.030 0.400 0.0014 -0.0029 0.0044
N -0.131 2.660 -1.603 0.0106 0.0149 0.0001
C 1.047 4.921 -2.133 0.0714 0.0313 0.0596
C 0.021 6.261 -4.428 0.0052 0.0012 0.0060
O 2.897 5.881 -0.720 -0.0885 -0.0461 -0.0677
N -1.206 -0.981 0.394 0.0001 0.0007 -0.0007
H 0.104 -9.807 -2.155 0.0000 -0.0002 -0.0001
H -2.697 -5.719 4.098 0.0000 0.0001 -0.0003
H -4.446 -4.403 1.557 -0.0001 0.0001 0.0000
H 3.618 -0.301 5.622 -0.0003 0.0001 -0.0004
H 3.354 3.030 2.255 0.0000 0.0007 -0.0008
H -1.511 2.056 -2.768 0.0000 0.0008 -0.0006
H 1.564 7.249 -5.346 0.0002 0.0006 -0.0004
H -1.359 7.657 -3.807 0.0002 0.0001 0.0001
H -0.887 4.986 -5.760 0.0005 -0.0011 0.0008